## Computed conformers (isolated molecules, atoms numbered as in the SMILES, hydrogens last, from a machine-learned potential, ±0.4 kJ/mol)

### C=C(OC)[C@H]1CCCC[C@@H]1/N=C(\C(C)=O)c1nnsn1

conformer,shape,relative energy (kJ/mol)
1,C1-C2-O3-C4 -2°; C1-C2-C5-C6 116°; C9-C10-N11-C12 104°; N11-C12-C13-C14 99°; N11-C12-C16-N17 2°; C2 on C5 equatorial; N11 on C10 equatorial,0.0
2,C1-C2-O3-C4 3°; C1-C2-C5-C6 124°; C9-C10-N11-C12 122°; N11-C12-C13-C14 -82°; N11-C12-C16-N17 162°; C2 on C5 equatorial; N11 on C10 equatorial,0.3
3,C1-C2-O3-C4 0°; C1-C2-C5-C6 -103°; C9-C10-N11-C12 98°; N11-C12-C13-C14 -109°; N11-C12-C16-N17 7°; C2 on C5 equatorial; N11 on C10 equatorial,11.3
4,C1-C2-O3-C4 -5°; C1-C2-C5-C6 -26°; C9-C10-N11-C12 125°; N11-C12-C13-C14 -87°; N11-C12-C16-N17 -9°; C2 on C5 equatorial; N11 on C10 equatorial,13.0
5,C1-C2-O3-C4 2°; C1-C2-C5-C6 -110°; C9-C10-N11-C12 -83°; N11-C12-C13-C14 -108°; N11-C12-C16-N17 -174°; C2 on C5 equatorial; N11 on C10 equatorial,19.6

### CC(C)c1cc([N+](=O)[O-])ccn1

conformer,shape,relative energy (kJ/mol)
1,C1-C2-C4-C5 -118°; C5-C6-N7-O8 180°,0.0
2,C1-C2-C4-C5 -62°; C5-C6-N7-O8 -180°,2.7

### COC(=O)[C@]1(C(C)=O)CCc2ccnnc2C1

conformer,shape,relative energy (kJ/mol)
1,C1-O2-C3-O4 1°; O2-C3-C5-C6 -75°; C3-C5-C6-C7 -28°,0.0
2,C1-O2-C3-O4 -1°; O2-C3-C5-C6 29°; C3-C5-C6-C7 72°,0.2
3,C1-O2-C3-O4 0°; O2-C3-C5-C6 61°; C3-C5-C6-C7 43°,0.4
4,C1-O2-C3-O4 -1°; O2-C3-C5-C6 -43°; C3-C5-C6-C7 95°,1.0
5,C1-O2-C3-O4 0°; O2-C3-C5-C6 -100°; C3-C5-C6-C7 38°,1.2

### CC(=O)NCNC(=O)OCF

conformer,shape,relative energy (kJ/mol)
1,C1-C2-N4-C5 174°; C2-N4-C5-N6 -68°; N4-C5-N6-C7 -70°; C5-N6-C7-O8 -12°; N6-C7-O9-C10 -175°,0.0
2,C1-C2-N4-C5 -175°; C2-N4-C5-N6 68°; N4-C5-N6-C7 72°; C5-N6-C7-O8 11°; N6-C7-O9-C10 -173°,1.2
3,C1-C2-N4-C5 176°; C2-N4-C5-N6 -69°; N4-C5-N6-C7 -73°; C5-N6-C7-O8 -11°; N6-C7-O9-C10 172°,1.3
4,C1-C2-N4-C5 172°; C2-N4-C5-N6 -67°; N4-C5-N6-C7 -71°; C5-N6-C7-O8 -11°; N6-C7-O9-C10 173°,1.6
5,C1-C2-N4-C5 174°; C2-N4-C5-N6 -69°; N4-C5-N6-C7 -71°; C5-N6-C7-O8 -12°; N6-C7-O9-C10 178°,10.3

### O=[N+]([O-])[C@H]1c2cn[nH]c2CC[C@H]1SC[C@H]1C[C@H](C(F)(F)F)CS1

conformer,shape,relative energy (kJ/mol)
1,O1-N2-C4-C5 -52°; C11-C12-S13-C14 -177°; C12-S13-C14-C15 -175°; S13-C14-C15-C16 67°; C16-C17-C18-F19 -179°,0.0
2,O1-N2-C4-C5 -53°; C11-C12-S13-C14 176°; C12-S13-C14-C15 78°; S13-C14-C15-C16 169°; C16-C17-C18-F19 -58°,2.5
3,O1-N2-C4-C5 -70°; C11-C12-S13-C14 -123°; C12-S13-C14-C15 -95°; S13-C14-C15-C16 -55°; C16-C17-C18-F19 -59°,3.7
4,O1-N2-C4-C5 -51°; C11-C12-S13-C14 -176°; C12-S13-C14-C15 160°; S13-C14-C15-C16 174°; C16-C17-C18-F19 -58°,7.9
5,O1-N2-C4-C5 -52°; C11-C12-S13-C14 54°; C12-S13-C14-C15 -135°; S13-C14-C15-C16 70°; C16-C17-C18-F19 -177°,8.9

### O=[N+]([O-])[C@H]1c2cn[nH]c2CC[C@H]1SC[C@H]1C[C@@H](C(F)(F)F)CS1

conformer,shape,relative energy (kJ/mol)
1,O1-N2-C4-C5 129°; C11-C12-S13-C14 179°; C12-S13-C14-C15 75°; S13-C14-C15-C16 167°; C16-C17-C18-F19 58°,0.0
2,O1-N2-C4-C5 -51°; C11-C12-S13-C14 -174°; C12-S13-C14-C15 176°; S13-C14-C15-C16 66°; C16-C17-C18-F19 -62°,2.3
3,O1-N2-C4-C5 -63°; C11-C12-S13-C14 43°; C12-S13-C14-C15 108°; S13-C14-C15-C16 60°; C16-C17-C18-F19 178°,7.2
4,O1-N2-C4-C5 118°; C11-C12-S13-C14 38°; C12-S13-C14-C15 171°; S13-C14-C15-C16 62°; C16-C17-C18-F19 178°,9.8